**Computed heats of reaction (gas phase, 298.15 K, machine-learned potential, ±3 kJ/mol)**

reaction: type, ΔH (kJ/mol), ΔG (kJ/mol)
CC(=O)OC1C=CC(c2ccc(C#N)cc2)C=C1 + ClCl = CC(=O)OC1(Cl)C=CC(c2ccc(C#N)cc2)C=C1 + Cl: chlorination of a saturated carbon, -120, -116
CC(=O)OC1C=CC(c2ccc(C#N)cc2)C=C1 + O = CC(=O)O + N#Cc1ccc(C2C=CC(O)C=C2)cc1: hydrolysis of the C(=O)-O bond, 14, 6
CC(C)(C)N1C=CC=CC1 + C = CC + CC(C)N1C=CC=CC1: exchange of groups with methane, 14, 8
CC(C)(C)N1C=CC=CC1 + O = CC(C)(C)N1CC=CC(O)C1: addition of water to the C=C bond, -17, 33
N#CCC1=CC(B(O)O)C1 + C = C#N + CCC1=CC(B(O)O)C1: exchange of groups with methane, 32, 30
N#CCC1=CC(B(O)O)C1 + O = N#CCC1CC(B(O)O)C1O: addition of water to the C=C bond, -80, -28
CS(=O)CCc1ccc(C(F)(F)F)cc1 + ClCl = CS(=O)CCc1ccc(C(F)(F)F)cc1Cl + Cl: chlorination of the aromatic ring, -124, -120
CS(=O)CCc1ccc(C(F)(F)F)cc1 + O[N+](=O)[O-] = CS(=O)CCc1ccc(C(F)(F)F)c([N+](=O)[O-])c1 + O: nitration of the aromatic ring with nitric acid, -91, -83
CC(C)(C)c1ccnc(CO)c1 + ClCl = CC(C)(C)c1ccnc(CO)c1Cl + Cl: chlorination of the aromatic ring, -107, -102
CC(C)(C)c1ccnc(CO)c1 + ClCl = CC(C)(C)c1ccnc(C(O)Cl)c1 + Cl: chlorination of a saturated carbon, -141, -137
NCc1cccc(N)c1Cl + ClCl = NCc1cc(Cl)cc(N)c1Cl + Cl: chlorination of the aromatic ring, -122, -121
NCc1cccc(N)c1Cl + ClCl = NCc1c(Cl)ccc(N)c1Cl + Cl: chlorination of the aromatic ring, -118, -116
O=C(CCc1ccccc1)c1cccc(O)c1 + ClCl = O=C(CCc1cccc(Cl)c1)c1cccc(O)c1 + Cl: chlorination of the aromatic ring, -124, -120
O=C(CCc1ccccc1)c1cccc(O)c1 + CN = CN=C(CCc1ccccc1)c1cccc(O)c1 + O: imine formation with methylamine, 2, 10
CC(C)(C)c1cc2cccc(C(N)=O)c2[nH]1 + O = CC(C)(C)c1cc2cccc(C(=O)O)c2[nH]1 + N: hydrolysis of the C(=O)-N bond, 2, 4
CC(C)(C)c1cc2cccc(C(N)=O)c2[nH]1 + ClCl = CC(C)(CCl)c1cc2cccc(C(N)=O)c2[nH]1 + Cl: chlorination of a saturated carbon, -118, -115
C=CCCC(CN)C(F)(F)F + O = CC(O)CCC(CN)C(F)(F)F: addition of water to the C=C bond, -62, -9
C=CCCC(CN)C(F)(F)F + C = C=CC + CCC(CN)C(F)(F)F: exchange of groups with methane, 8, 0
ON=CC1CCC(Oc2ncsn2)C1 + ClCl = ON=CC1CCC(Oc2nsc(Cl)n2)C1 + Cl: chlorination of the aromatic ring, -109, -107
ON=CC1CCC(Oc2ncsn2)C1 + [H][H] = ONCC1CCC(Oc2ncsn2)C1: hydrogenation of the C=N bond, -57, -15
OCCC1C=CCC1 + BrBr = OCCC1CCC(Br)C1Br: addition of bromine to the C=C bond, -125, -79
OCCC1C=CCC1 + ClCl = OCC(Cl)C1C=CCC1 + Cl: chlorination of a saturated carbon, -139, -137